Computed conformers (isolated molecules, atoms numbered as in the SMILES, hydrogens last, ±0.4 kJ/mol):

**C/N=C/OC(C)=O**

{"conformer": "1", "shape": "N2-C3-O4-C5 -179°; C3-O4-C5-C6 -180°", "relative_energy_kj_per_mol": 0.0}
{"conformer": "2", "shape": "N2-C3-O4-C5 20°; C3-O4-C5-C6 38°", "relative_energy_kj_per_mol": 20.0}
{"conformer": "3", "shape": "N2-C3-O4-C5 151°; C3-O4-C5-C6 -12°", "relative_energy_kj_per_mol": 30.4}

**C/N=C\OC(C)=O**

{"conformer": "1", "shape": "N2-C3-O4-C5 -174°; C3-O4-C5-C6 -177°", "relative_energy_kj_per_mol": 0.0}
{"conformer": "2", "shape": "N2-C3-O4-C5 179°; C3-O4-C5-C6 -179°", "relative_energy_kj_per_mol": 0.2}
{"conformer": "3", "shape": "N2-C3-O4-C5 170°; C3-O4-C5-C6 -6°", "relative_energy_kj_per_mol": 24.2}

**C/N=C/OC(F)(F)F**

{"conformer": "1", "shape": "N2-C3-O4-C5 0°; C3-O4-C5-F6 61°", "relative_energy_kj_per_mol": 0.0}
{"conformer": "2", "shape": "N2-C3-O4-C5 -180°; C3-O4-C5-F6 60°", "relative_energy_kj_per_mol": 2.5}

**C/N=C\Oc1ccccc1**

{"conformer": "1", "shape": "N2-C3-O4-C5 -180°; C3-O4-C5-C6 91°", "relative_energy_kj_per_mol": 0.0}
{"conformer": "2", "shape": "N2-C3-O4-C5 54°; C3-O4-C5-C6 27°", "relative_energy_kj_per_mol": 9.8}